Interaction energies (calculated, gas phase, molecules kept rigid in the shapes that they have in contact, zero with the same shapes far apart, ±0.004 eV):

**N#CC[C@@H]1CN1 and chloromethane (CCl), H···Cl**

distance (Å)	energy (eV)
2.15	-0.172
2.35	-0.245
2.55	-0.262
2.75	-0.252
2.95	-0.230
3.25	-0.191
3.55	-0.154
4.05	-0.105
4.55	-0.073
5.55	-0.038
6.55	-0.021
8.55	-0.009

**O[C@@H]([SiH3])CCl and dimethylamine (CNC), H···N**

distance (Å)	energy (eV)
1.40	-0.175
1.60	-0.448
1.80	-0.507
2.00	-0.474
2.20	-0.410
2.50	-0.307
2.80	-0.221
3.30	-0.125
3.80	-0.071
4.80	-0.025
5.80	-0.010
7.80	-0.002

**tetrahydrofuran (C1CCOC1) and nitromethane (C[N+](=O)[O-]), O···N**

distance (Å)	energy (eV)
2.58	-0.153
2.78	-0.284
2.98	-0.314
3.18	-0.297
3.38	-0.263
3.68	-0.206
3.98	-0.156
4.48	-0.099
4.98	-0.064
5.98	-0.031
6.98	-0.018
8.98	-0.007

**N#CC(Cl)Cl and toluene (Cc1ccccc1), Cl···C**

distance (Å)	energy (eV)
3.29	-0.175
3.49	-0.295
3.69	-0.323
3.89	-0.307
4.09	-0.273
4.39	-0.215
4.69	-0.165
5.19	-0.104
5.69	-0.067
6.69	-0.031
7.69	-0.016
9.69	-0.005

**hydrogen chloride (Cl) and hydroxylamine (NO), H···N**

distance (Å)	energy (eV)
1.33	-0.096
1.53	-0.339
1.73	-0.391
1.93	-0.364
2.13	-0.310
2.43	-0.224
2.73	-0.156
3.23	-0.083
3.73	-0.046
4.73	-0.016
5.73	-0.006
7.73	-0.001

**O=C[C@@H]1C=CC1 and chlorobenzene (Clc1ccccc1), C···C**

distance (Å)	energy (eV)
3.06	-0.104
3.26	-0.191
3.46	-0.211
3.66	-0.200
3.86	-0.177
4.16	-0.139
4.46	-0.106
4.96	-0.067
5.46	-0.043
6.46	-0.020
7.46	-0.011
9.46	-0.004